Isomers, calculated (isolated molecules, 298.15 K):

C5H5N3O2 (±0.5 kcal/mol):

| isomer | relative enthalpy (kcal/mol) |
| --- | --- |
| O/N=C/c1cnncc1O | 11.8 |
| COc1nncnc1C=O | 0.0 |

C6H10OS (±0.18 kcal/mol):

| isomer | relative enthalpy (kcal/mol) |
| --- | --- |
| C=C[C@@H](S)O/C=C/C | 0.4 |
| C=C[C@@H](S)O/C=C\C | 0.0 |

C11H12N2 (±0.2 kcal/mol):

| isomer | relative enthalpy (kcal/mol) |
| --- | --- |
| N#Cc1ccc([C@@H]2C[C@H]2CN)cc1 | 0.0 |
| N#Cc1ccc([C@@H]2C[C@@H]2CN)cc1 | 0.7 |

C13H17F (±0.2 kcal/mol):

| isomer | relative enthalpy (kcal/mol) |
| --- | --- |
| CC(C)(C)C/C=C\c1cccc(F)c1 | 2.4 |
| CC(C)(C)C/C=C/c1cccc(F)c1 | 0.0 |

C15H27N3OS (±0.9 kcal/mol):

| isomer | relative enthalpy (kcal/mol) |
| --- | --- |
| NC(=O)[C@@H]1CC[C@@H]2[C@@H](CNCC[C@H]2N)[C@H]1CC1CSC1 | 21.3 |
| O=C(NC1CCCCCC1)N[C@@]12CCC[C@H]1NCSC2 | 0.0 |

C14H14N2OS (±0.3 kcal/mol):

| isomer | relative enthalpy (kcal/mol) |
| --- | --- |
| C=C[C@@H](S/C=C/NC(C)=O)c1ccc(C#N)cc1 | 4.6 |
| C=C[C@@H](S/C=C\NC(C)=O)c1ccc(C#N)cc1 | 0.0 |